**Electron affinities of radicals (computed, isolated molecules, 298.15 K, from a machine-learned potential, ±0.5 kcal/mol)**

| radical | anion | electron affinity (kcal/mol) |
| --- | --- | --- |
| NC1[N]CCC1C=NO | NC1[N-]CCC1C=NO | 28.3 |
| [NH]C1NCCC1C=NO | [NH-]C1NCCC1C=NO | 32.2 |
| N#C[C]1CCC(Cl)C1 | N#C[C-]1CCC(Cl)C1 | 34.1 |
| NC1NCCC1C=N[O] | NC1NCCC1C=N[O-] | 39.4 |
| C=C([O])CCC(C)=O | C=C([O-])CCC(C)=O | 48.6 |
| C=C(O)C[CH]C(C)=O | C=C(O)C[CH-]C(C)=O | 57.0 |
| [CH2]C(=O)CCC(=C)O | C=C(O)CCC([CH2-])=O | 62.4 |